Electron affinities of radicals (computed, isolated molecules, 298.15 K, ±0.02 eV):

| radical | anion | electron affinity (eV) |
| --- | --- | --- |
| C=CC1CCC([S])C1 | C=CC1CCC([S-])C1 | 2.184 |